# Computed isomers (isolated molecules, 298.15 K, ±1 kJ/mol)

## C9H6N4O2

| isomer | ΔH relative to the lowest isomer listed (kJ/mol) |
| --- | --- |
| Cc1cc(/C=N/O)nc2noc(C#N)c12 | 0 |
| Cc1cc(/C=N\O)nc2noc(C#N)c12 | 12 |

## C13H13NO

| isomer | ΔH relative to the lowest isomer listed (kJ/mol) |
| --- | --- |
| Nc1ccc(/C=C/C=C/C=C/C=O)cc1 | 0 |
| Nc1ccc(/C=C/C=C\C=C\C=O)cc1 | 7 |
| Nc1ccc(/C=C/C=C/C=C\C=O)cc1 | 11 |
| Nc1ccc(/C=C/C=C\C=C/C=O)cc1 | 19 |